A relaxed molecule: calculated positions (Å); atoms in no particular order

atom x y z
H1 2.028 -1.671 -0.976
C2 1.478 0.126 -2.032
C3 -0.388 -0.689 2.424
C4 -1.585 1.465 1.764
H5 -3.553 0.396 3.335
C6 1.178 -0.987 -1.032
C7 0.283 1.059 -2.179
H8 -0.724 2.060 2.071
C9 1.872 -0.470 -3.377
C10 -2.670 -0.221 3.242
H11 2.736 -1.127 -3.281
H12 -2.493 2.040 1.926
N13 -0.056 -1.055 1.060
H14 0.475 -0.143 2.804
C15 0.951 -0.459 0.369
H16 -1.474 1.287 0.693
H17 -0.637 -1.718 0.582
H18 2.119 0.314 -4.091
H19 -2.662 -1.165 3.772
H20 -0.518 -1.593 3.018
C21 -1.622 0.169 2.514
H22 0.496 1.853 -2.894
O23 1.646 0.421 0.851
H24 2.316 0.698 -1.632
H25 1.050 -1.054 -3.795
H26 0.027 1.525 -1.227
H27 -0.590 0.509 -2.540
H28 0.317 -1.571 -1.371

Bonds of each atom but hydrogen, with their lengths:
C2: C6 1.526, C7 1.523, C9 1.523, H24 1.091
C3: N13 1.451, H14 1.090, H20 1.089, C21 1.506
C4: H8 1.091, H12 1.087, H16 1.091, C21 1.498
C6: H1 1.092, C2 1.526, C15 1.514, H28 1.094
C7: C2 1.523, H22 1.090, H26 1.090, H27 1.093
C9: C2 1.523, H11 1.090, H18 1.089, H25 1.092
C10: H5 1.081, H19 1.083, C21 1.334
N13: C3 1.451, C15 1.359, H17 1.003
C15: C6 1.514, N13 1.359, O23 1.221
C21: C3 1.506, C4 1.498, C10 1.334
O23: C15 1.221

Double bonds: C10=C21, C15=O23

SMILES: C=C(C)CNC(=O)CC(C)C

Atoms in the order of the SMILES: C10, C21, C4, C3, N13, C15, O23, C6, C2, C9, C7